Enthalpies of homolysis, computed (gas phase, 298.15 K, machine-learned potential, ±2 kJ/mol)

O=Cc1ncccc1C1CC1

bond: radicals formed | enthalpy of homolysis (kJ/mol)
C-C: [CH]=O + [c]1ncccc1C1CC1 | 379
C-C: O=Cc1[c]cccn1 + [CH]1CC1 | 473
C-H: O=[C]c1ncccc1C1CC1 + [H] | 387
C-H: O=Cc1n[c]ccc1C1CC1 + [H] | 452
C-H: O=Cc1nc[c]cc1C1CC1 + [H] | 473
C-H: O=Cc1ncc[c]c1C1CC1 + [H] | 465
C-H: O=Cc1ncccc1[C]1CC1 + [H] | 406
C-H: O=Cc1ncccc1C1[CH]C1 + [H] | 452

O=Cc1ncccc1F

C-C: [CH]=O + Fc1[c]nccc1 | 381
C-F: O=Cc1[c]cccn1 + [F] | 517
C-H: O=[C]c1ncccc1F + [H] | 387
C-H: O=Cc1n[c]ccc1F + [H] | 456
C-H: O=Cc1nc[c]cc1F + [H] | 475
C-H: O=Cc1ncc[c]c1F + [H] | 481

O=Cc1ncccc1O

C-C: [CH]=O + Oc1[c]nccc1 | 415
C-O: O=Cc1[c]cccn1 + [OH] | 501
C-H: O=[C]c1ncccc1O + [H] | 400
C-H: O=Cc1n[c]ccc1O + [H] | 455
C-H: O=Cc1nc[c]cc1O + [H] | 473
C-H: O=Cc1ncc[c]c1O + [H] | 480
O-H: [O]c1cccnc1C=O + [H] | 422

O=Cc1ncccc1OC(F)(F)F

C-C: [CH]=O + FC(F)(F)Oc1[c]nccc1 | 377
C-O: O=Cc1[c]cccn1 + [O]C(F)(F)F | 448
C-O: [O]c1cccnc1C=O + F[C](F)F | 348
C-F: O=Cc1ncccc1O[C](F)F + [F] | 533
C-H: O=[C]c1ncccc1OC(F)(F)F + [H] | 387
C-H: O=Cc1n[c]ccc1OC(F)(F)F + [H] | 455
C-H: O=Cc1nc[c]cc1OC(F)(F)F + [H] | 476
C-H: O=Cc1ncc[c]c1OC(F)(F)F + [H] | 478

O=Cc1ncccc1S

C-C: [CH]=O + Sc1[c]nccc1 | 396
C-S: O=Cc1[c]cccn1 + [SH] | 380
C-H: O=[C]c1ncccc1S + [H] | 395
C-H: O=Cc1n[c]ccc1S + [H] | 453
C-H: O=Cc1nc[c]cc1S + [H] | 475
C-H: O=Cc1ncc[c]c1S + [H] | 473
S-H: O=Cc1ncccc1[S] + [H] | 352

O=NOc1ncccc1C1CC1

N-O: [N]=O + [O]c1ncccc1C1CC1 | 85
C-O: [O]N=O + [c]1ncccc1C1CC1 | 292
C-C: O=NOc1[c]cccn1 + [CH]1CC1 | 477
C-H: O=NOc1n[c]ccc1C1CC1 + [H] | 454
C-H: O=NOc1nc[c]cc1C1CC1 + [H] | 477
C-H: O=NOc1ncc[c]c1C1CC1 + [H] | 466
C-H: O=NOc1ncccc1[C]1CC1 + [H] | 406
C-H: O=NOc1ncccc1C1[CH]C1 + [H] | 452